**Computed bond lengths and angles of Cc1ccc(C(=O)N[C@H]2COc3ccsc32)cc1C(N)=O (isolated molecules, atoms numbered as in the SMILES, hydrogens last)**

bond: length (Å)
C1-C2: 1.502
C2:C3: 1.394
C3:C4: 1.389
C4:C5: 1.391
C5-C6: 1.493
C6=O7: 1.223
C6-N8: 1.358
N8-C9: 1.454
C9-C10: 1.551
C10-O11: 1.451
O11-C12: 1.356
C12:C13: 1.416
C13:C14: 1.369
C14:S15: 1.722
S15:C16: 1.711
C5:C17: 1.391
C17:C18: 1.392
C18-C19: 1.499
C19-N20: 1.362
C19=O21: 1.217
C18:C2: 1.406
C16-C9: 1.493
C16:C12: 1.360
C1-H22: 1.088
C1-H23: 1.088
C1-H24: 1.088
C3-H25: 1.082
C4-H26: 1.082
N8-H27: 1.005
C9-H28: 1.087
C10-H29: 1.090
C10-H30: 1.085
C13-H31: 1.077
C14-H32: 1.077
C17-H33: 1.081
N20-H34: 1.002
N20-H35: 1.004

angle: value (degrees)
C1-C2-C3: 119.3
C1-C2-C18: 122.9
C3-C2-C18: 117.8
C2-C3-C4: 121.9
C3-C4-C5: 119.9
C4-C5-C6: 123.6
C4-C5-C17: 118.9
C6-C5-C17: 117.5
C5-C6-O7: 122.0
C5-C6-N8: 116.4
O7-C6-N8: 121.6
C6-N8-C9: 119.9
N8-C9-C10: 114.1
N8-C9-C16: 110.9